**Conformers, calculated (isolated molecules, atoms numbered as in the SMILES, hydrogens last, machine-learned potential, ±0.1 kcal/mol)**

CC(=O)/C(=C/c1cnccn1)[C@@H](N)Cl:

conformer: shape | energy above the lowest (kcal/mol)
- 1: C1-C2-C4-C5 4°; C4-C5-C6-C7 179°; C2-C4-C12-N13 -51°; C4-C12-N13-H23 -175°; hydrogen bond N13-H···O3 2.08 Å | 0.00
- 2: C1-C2-C4-C5 -1°; C4-C5-C6-C7 39°; C2-C4-C12-N13 -46°; C4-C12-N13-H23 -175°; hydrogen bond N13-H···O3 2.07 Å | 0.01
- 3: C1-C2-C4-C5 3°; C4-C5-C6-C7 -148°; C2-C4-C12-N13 111°; C4-C12-N13-H23 -171°; hydrogen bond N13-H···N11 2.09 Å | 0.63
- 4: C1-C2-C4-C5 167°; C4-C5-C6-C7 -150°; C2-C4-C12-N13 108°; C4-C12-N13-H23 -176°; hydrogen bond N13-H···N11 2.09 Å | 1.90

CC(=O)/C(=C\c1cnccn1)[C@@H](N)Cl:

- 1: C1-C2-C4-C5 -72°; C4-C5-C6-C7 170°; C2-C4-C12-N13 178°; C4-C12-N13-H23 66° | 0.00
- 2: C1-C2-C4-C5 61°; C4-C5-C6-C7 32°; C2-C4-C12-N13 -66°; C4-C12-N13-H23 50°; hydrogen bond N13-H···O3 2.18 Å | 0.25
- 3: C1-C2-C4-C5 -64°; C4-C5-C6-C7 -34°; C2-C4-C12-N13 179°; C4-C12-N13-H23 -175° | 1.10
- 4: C1-C2-C4-C5 -70°; C4-C5-C6-C7 172°; C2-C4-C12-N13 -17°; C4-C12-N13-H23 -176° | 1.71
- 5: C1-C2-C4-C5 -134°; C4-C5-C6-C7 42°; C2-C4-C12-N13 53°; C4-C12-N13-H23 59° | 3.64

CC(=O)/C(=C\n1nnnc1F)C[C@@H](O)P(C)C:

- 1: C1-C2-C4-C5 -56°; C4-C5-N6-N7 -28°; C2-C4-C12-C13 81°; C4-C12-C13-O14 -80°; C12-C13-O14-H25 48°; hydrogen bond O14-H···O3 1.86 Å | 0.00
- 2: C1-C2-C4-C5 -91°; C4-C5-N6-N7 5°; C2-C4-C12-C13 53°; C4-C12-C13-O14 48°; C12-C13-O14-H25 -76°; hydrogen bond O14-H···O3 2.09 Å | 0.83
- 3: C1-C2-C4-C5 62°; C4-C5-N6-N7 23°; C2-C4-C12-C13 -87°; C4-C12-C13-O14 74°; C12-C13-O14-H25 -39°; hydrogen bond O14-H···O3 1.85 Å | 2.53
- 4: C1-C2-C4-C5 -39°; C4-C5-N6-N7 -38°; C2-C4-C12-C13 91°; C4-C12-C13-O14 73°; C12-C13-O14-H25 180° | 3.08
- 5: C1-C2-C4-C5 -54°; C4-C5-N6-N7 -30°; C2-C4-C12-C13 172°; C4-C12-C13-O14 61°; C12-C13-O14-H25 62° | 4.38

CC(=O)/C(=N/O)[C@@H]1C[C@@](C)([Si](C)(C)C)C[C@H]1C(F)F:

- 1: C1-C2-C4-N5 -21°; C4-N5-O6-H23 -178°; C2-C4-C7-C8 77°; C8-C9-Si11-C12 -68°; C15-C16-C17-F18 179° | 0.00
- 2: C1-C2-C4-N5 -14°; C4-N5-O6-H23 -180°; C2-C4-C7-C8 71°; C8-C9-Si11-C12 55°; C15-C16-C17-F18 -63° | 0.01
- 3: C1-C2-C4-N5 -9°; C4-N5-O6-H23 -179°; C2-C4-C7-C8 67°; C8-C9-Si11-C12 174°; C15-C16-C17-F18 -63° | 0.05
- 4: C1-C2-C4-N5 5°; C4-N5-O6-H23 179°; C2-C4-C7-C8 -120°; C8-C9-Si11-C12 175°; C15-C16-C17-F18 -64° | 0.24
- 5: C1-C2-C4-N5 10°; C4-N5-O6-H23 180°; C2-C4-C7-C8 -113°; C8-C9-Si11-C12 -68°; C15-C16-C17-F18 61° | 1.25

CC(=O)/C(=N\O)[C@@H]1C[C@@](C)([Si](C)(C)C)C[C@H]1C(F)F:

- 1: C1-C2-C4-N5 -45°; C4-N5-O6-H23 180°; C2-C4-C7-C8 79°; C8-C9-Si11-C12 55°; C15-C16-C17-F18 -61° | 0.00
- 2: C1-C2-C4-N5 -66°; C4-N5-O6-H23 -178°; C2-C4-C7-C8 -64°; C8-C9-Si11-C12 171°; C15-C16-C17-F18 59° | 0.04
- 3: C1-C2-C4-N5 -64°; C4-N5-O6-H23 -180°; C2-C4-C7-C8 75°; C8-C9-Si11-C12 -63°; C15-C16-C17-F18 179° | 0.35
- 4: C1-C2-C4-N5 69°; C4-N5-O6-H23 179°; C2-C4-C7-C8 48°; C8-C9-Si11-C12 -63°; C15-C16-C17-F18 -62° | 0.54
- 5: C1-C2-C4-N5 44°; C4-N5-O6-H23 179°; C2-C4-C7-C8 171°; C8-C9-Si11-C12 56°; C15-C16-C17-F18 -57° | 1.00

CC(=O)/C(=N/O)Oc1nc([C@@](O)(OB(O)O)C(N)=O)n[nH]1:

- 1: C1-C2-C4-N5 -19°; C4-N5-O6-H25 -179°; C2-C4-O7-C8 -55°; C4-O7-C8-N9 -27°; N9-C10-C11-O12 55°; hydrogen bond O12-H···O19 1.92 Å; hydrogen bond O16-H···O12 1.99 Å | 0.00
- 2: C1-C2-C4-N5 18°; C4-N5-O6-H25 179°; C2-C4-O7-C8 56°; C4-O7-C8-N9 26°; N9-C10-C11-O12 51°; hydrogen bond O12-H···O19 1.91 Å; hydrogen bond O15-H···O12 1.99 Å | 0.58
- 3: C1-C2-C4-N5 -12°; C4-N5-O6-H25 -179°; C2-C4-O7-C8 -57°; C4-O7-C8-N9 -14°; N9-C10-C11-O12 179°; hydrogen bond O12-H···N20 2.16 Å; hydrogen bond O16-H···O19 1.83 Å; hydrogen bond N18-H···N9 2.17 Å | 3.82
- 4: C1-C2-C4-N5 12°; C4-N5-O6-H25 1°; C2-C4-O7-C8 56°; C4-O7-C8-N9 37°; N9-C10-C11-O12 39°; hydrogen bond O12-H···N9 2.22 Å; hydrogen bond O16-H···O12 2.04 Å | 7.82
- 5: C1-C2-C4-N5 11°; C4-N5-O6-H25 2°; C2-C4-O7-C8 55°; C4-O7-C8-N9 34°; N9-C10-C11-O12 43° | 15.29